## Bond dissociation enthalpies of CC(=O)C[SiH2]Cc1ccc(C(F)(F)F)cc1, computed (isolated molecules, 298.15 K, machine-learned potential, ±3 kJ/mol)

{"bond": "C-C", "radicals_formed": "[CH3] + O=[C]C[SiH2]Cc1ccc(C(F)(F)F)cc1", "bond_dissociation_enthalpy_kj_per_mol": 355.4}
{"bond": "C-C", "radicals_formed": "C[C]=O + [CH2][SiH2]Cc1ccc(C(F)(F)F)cc1", "bond_dissociation_enthalpy_kj_per_mol": 355.4}
{"bond": "C-Si", "radicals_formed": "[CH2]C(C)=O + FC(F)(F)c1ccc(C[SiH2])cc1", "bond_dissociation_enthalpy_kj_per_mol": 361.8}
{"bond": "C-Si", "radicals_formed": "CC(=O)C[SiH2] + [CH2]c1ccc(C(F)(F)F)cc1", "bond_dissociation_enthalpy_kj_per_mol": 332.7}
{"bond": "C-C", "radicals_formed": "[CH2][SiH2]CC(C)=O + FC(F)(F)c1cc[c]cc1", "bond_dissociation_enthalpy_kj_per_mol": 434.9}
{"bond": "C-C", "radicals_formed": "CC(=O)C[SiH2]Cc1cc[c]cc1 + F[C](F)F", "bond_dissociation_enthalpy_kj_per_mol": 466.1}
{"bond": "C-F", "radicals_formed": "CC(=O)C[SiH2]Cc1ccc([C](F)F)cc1 + [F]", "bond_dissociation_enthalpy_kj_per_mol": 500.5}
{"bond": "C-H", "radicals_formed": "[CH2]C(=O)C[SiH2]Cc1ccc(C(F)(F)F)cc1 + [H]", "bond_dissociation_enthalpy_kj_per_mol": 403.9}
{"bond": "C-H", "radicals_formed": "CC(=O)[CH][SiH2]Cc1ccc(C(F)(F)F)cc1 + [H]", "bond_dissociation_enthalpy_kj_per_mol": 397.7}
{"bond": "Si-H", "radicals_formed": "CC(=O)C[SiH]Cc1ccc(C(F)(F)F)cc1 + [H]", "bond_dissociation_enthalpy_kj_per_mol": 388.8}
{"bond": "C-H", "radicals_formed": "CC(=O)C[SiH2][CH]c1ccc(C(F)(F)F)cc1 + [H]", "bond_dissociation_enthalpy_kj_per_mol": 380.1}
{"bond": "C-H", "radicals_formed": "CC(=O)C[SiH2]Cc1[c]cc(C(F)(F)F)cc1 + [H]", "bond_dissociation_enthalpy_kj_per_mol": 473.0}
{"bond": "C-H", "radicals_formed": "CC(=O)C[SiH2]Cc1c[c]c(C(F)(F)F)cc1 + [H]", "bond_dissociation_enthalpy_kj_per_mol": 476.5}